Calculated bonds broken and formed (gas phase, 298.15 K, bond dissociation enthalpies in kJ/mol, from a machine-learned potential, ±1.9 kJ/mol)

CSCC#CCN + S (hydrogen sulfide) → NS + CC#CCSC
Broken: N-C in CSCC#CCN 306.7, S-H in S (hydrogen sulfide) 380.5
Formed: N-S in NS 278.6, C-H in CC#CCSC 379.5
ΔH = 687.2 - 658.1 = 29.1 kJ/mol